Reaction enthalpies from bond strengths (computed, gas phase, 298.15 K, bond dissociation enthalpies in kJ/mol, machine-learned potential, ±3 kJ/mol):

CSc1c[nH]c2cc(C(N)=O)ccc12 + N → CN + NC(=O)c1ccc2c(S)c[nH]c2c1; broken C-S in CSc1c[nH]c2cc(C(N)=O)ccc12 259.6, N-H in N 448.6; formed C-N in CN 352.4, S-H in NC(=O)c1ccc2c(S)c[nH]c2c1 314.3; ΔH 708.2 - 666.7 = 41.5 kJ/mol